Reaction energies (calculated, isolated molecules, 298.15 K, machine-learned potential, ±2 kJ/mol)

reaction	type	heat of reaction (kJ/mol)	Gibbs energy of reaction (kJ/mol)
C#CCCOC + methane, C -> propyne, C#CC + CCOC	exchange of groups with methane	7	3